Geometry and vibrations, computed (gas phase, Å, at the energy minimum)

CC(=O)Cc1ccc(Br)cc1, C9H9BrO

Vibrational wavenumbers, cm⁻¹: 34, 41, 58, 126, 136, 200, 283, 306, 339, 390, 413, 492, 506, 564, 640, 653, 725, 794, 826, 844, 851, 898, 964, 987, 1023, 1034, 1047, 1098, 1122, 1162, 1200, 1220, 1262, 1298, 1315, 1341, 1395, 1435, 1471, 1481, 1487, 1526, 1619, 1641, 1774, 3042, 3058, 3113, 3122, 3165, 3178, 3183, 3211, 3213
Zero-point energy: 97.7 kcal/mol
Entropy at 298.15 K (vibrations below 60 cm^-1 counted as 60): 442.4 J/(mol K)
Rotational constants (GHz): 2.487, 0.299, 0.289

20
CC(=O)Cc1ccc(Br)cc1
C -0.4323 1.0918 0.9437
C -2.2495 0.1706 -0.9475
C 2.1024 -1.6653 0.6514
C 1.9419 -0.9359 -0.6557
C 1.5139 0.5205 -0.5698
H -2.1534 1.5132 2.1686
C 0.0368 0.5989 -0.2710
H 2.0745 1.0246 0.2182
H 1.2439 -1.4785 1.2964
O 2.1159 -1.4742 -1.7258
H 0.2707 1.4540 1.6826
C -1.7948 1.1305 1.2247
C -2.6902 0.6670 0.2730
H 2.2180 -2.7295 0.4736
H -2.9616 -0.1849 -1.6773
Br -4.5419 0.7082 0.6421
H -0.5336 -0.2555 -2.1556
H 1.7398 0.9897 -1.5255
C -0.8864 0.1381 -1.2111
H 2.9858 -1.2833 1.1653

CC(=O)Cc1ccc(CC#N)cc1, C11H11NO

Vibrational wavenumbers, cm⁻¹: 16, 35, 40, 70, 116, 122, 152, 255, 303, 347, 352, 389, 404, 413, 494, 515, 560, 627, 647, 720, 766, 801, 839, 846, 858, 898, 946, 959, 984, 992, 1024, 1042, 1047, 1133, 1162, 1204, 1211, 1227, 1244, 1264, 1300, 1310, 1350, 1363, 1396, 1454, 1471, 1473, 1481, 1487, 1554, 1626, 1665, 1774, 2302, 3042, 3055, 3058, 3095, 3112, 3122, 3165, 3170, 3176, 3188, 3195
Zero-point energy: 120.7 kcal/mol
Entropy at 298.15 K (vibrations below 60 cm^-1 counted as 60): 471.7 J/(mol K)
Rotational constants (GHz): 2.193, 0.355, 0.333

24
CC(=O)Cc1ccc(CC#N)cc1
H -3.5797 -0.5730 -2.1378
C 3.9193 -1.6389 0.5630
H -2.8121 0.8653 -2.8510
H 0.3711 -1.2171 2.6059
H 0.7545 1.3669 -1.5772
C 1.7243 -0.0036 -0.2456
H 3.0768 -1.2708 2.4230
N 4.8352 -1.6451 -0.1418
C 2.7512 -1.6138 1.4401
C -2.7619 0.1338 -2.0433
C 0.6639 0.8001 -0.6597
H -1.8052 -0.3814 -2.1330
C -0.5015 0.8899 0.0922
C 0.4578 -0.6515 1.6868
H -1.3749 2.3352 -1.2193
C -1.6671 1.7371 -0.3555
H 2.3988 -2.6386 1.5629
O -3.7751 0.6996 0.0397
H 2.6242 -0.0552 -0.8434
C -2.8430 0.8448 -0.7192
C 1.6288 -0.7337 0.9313
C -0.5949 0.1487 1.2731
H -1.5000 0.2010 1.8641
H -1.9904 2.4001 0.4448

CC(=O)Nc1ccc(C(C)(C)C)cc1, C12H17NO

Vibrational wavenumbers, cm⁻¹: 17, 32, 48, 63, 118, 124, 224, 226, 252, 264, 280, 322, 334, 363, 366, 396, 416, 442, 466, 517, 523, 556, 607, 623, 649, 722, 745, 828, 843, 864, 868, 945, 956, 956, 962, 973, 995, 1016, 1035, 1048, 1055, 1057, 1140, 1144, 1210, 1241, 1246, 1258, 1278, 1312, 1332, 1346, 1399, 1400, 1403, 1429, 1435, 1478, 1487, 1490, 1494, 1497, 1509, 1513, 1525, 1549, 1563, 1636, 1664, 1762, 3028, 3028, 3033, 3052, 3102, 3103, 3109, 3110, 3115, 3117, 3126, 3160, 3170, 3180, 3210, 3255, 3637
Zero-point energy: 167.8 kcal/mol
Entropy at 298.15 K (vibrations below 60 cm^-1 counted as 60): 503.1 J/(mol K)
Rotational constants (GHz): 2.021, 0.297, 0.275

31
CC(=O)Nc1ccc(C(C)(C)C)cc1
C -1.5442 -0.2877 0.6402
C 0.8512 0.5474 -0.4183
H -3.9331 4.8505 0.4691
C 1.8152 -1.7928 -0.4567
H 2.4600 -0.7369 -2.2533
H -4.6497 3.2491 0.7540
O -1.5860 3.9738 0.0584
C 1.4387 -3.2298 -0.1054
H 3.3961 -0.4013 0.1133
N -2.4293 1.9339 0.6447
C -2.4925 3.2938 0.4970
H 1.7852 0.9018 -0.8338
H -2.4841 -0.6260 1.0598
C -0.1421 1.4856 -0.1724
H 0.0145 2.5279 -0.3901
C -3.7984 3.8946 0.9634
C -1.3595 1.0649 0.3644
C -0.5374 -1.2098 0.3847
C 3.0583 -1.4088 0.3529
H 1.2192 -3.3402 0.9569
H 0.5730 -3.5681 -0.6756
H -3.2519 1.4923 1.0153
H -0.7254 -2.2479 0.6139
H 2.2733 -3.8896 -0.3437
C 0.6870 -0.8146 -0.1529
H 3.8744 -2.0998 0.1362
H 1.2798 -2.0135 -2.5499
H 2.9606 -2.4270 -2.1814
C 2.1479 -1.7359 -1.9517
H -3.7495 4.0639 2.0387
H 2.8487 -1.4499 1.4220

CC(=O)Nc1ccc(Cl)cc1, C8H8ClNO

Vibrational wavenumbers, cm⁻¹: 26, 42, 62, 143, 152, 270, 294, 340, 375, 417, 453, 511, 521, 593, 618, 642, 715, 723, 823, 850, 856, 953, 972, 989, 1016, 1032, 1058, 1122, 1132, 1197, 1255, 1265, 1319, 1336, 1403, 1428, 1478, 1497, 1531, 1560, 1638, 1650, 1766, 3054, 3127, 3171, 3172, 3211, 3215, 3259, 3639
Zero-point energy: 91.3 kcal/mol
Entropy at 298.15 K (vibrations below 60 cm^-1 counted as 60): 428.3 J/(mol K)
Rotational constants (GHz): 3.583, 0.405, 0.365

19
CC(=O)Nc1ccc(Cl)cc1
N -0.0075 -1.0879 0.4130
C 0.7977 1.0722 1.0422
C -0.5914 -2.0766 -0.3374
H 0.5275 -3.8713 -0.0800
Cl 0.5515 4.7200 -0.5455
H -1.2229 -4.0904 -0.1369
H -0.4505 -3.4587 1.3336
H -1.0216 0.2787 -1.7023
C 0.9432 2.4352 0.8412
C 0.0909 0.2845 0.1307
H 0.4400 -1.3844 1.2620
C -0.3292 2.2485 -1.1960
C -0.4276 -3.4600 0.2454
H -0.7664 2.7155 -2.0659
C 0.3753 3.0180 -0.2836
O -1.1667 -1.8776 -1.3881
C -0.4760 0.8801 -0.9964
H 1.4927 3.0400 1.5466
H 1.2411 0.6144 1.9174

CC(=O)Nc1ccc(N)cc1, C8H10N2O

Vibrational wavenumbers, cm⁻¹: 28, 43, 68, 156, 175, 250, 308, 323, 370, 407, 415, 505, 511, 515, 613, 636, 654, 665, 726, 808, 818, 850, 864, 937, 973, 979, 1017, 1033, 1056, 1099, 1149, 1199, 1255, 1270, 1302, 1345, 1354, 1403, 1458, 1479, 1498, 1555, 1572, 1647, 1660, 1680, 1756, 3053, 3128, 3162, 3166, 3176, 3183, 3256, 3560, 3641, 3660
Zero-point energy: 107.7 kcal/mol
Entropy at 298.15 K (vibrations below 60 cm^-1 counted as 60): 426.6 J/(mol K)
Rotational constants (GHz): 3.615, 0.552, 0.481

21
CC(=O)Nc1ccc(N)cc1
H 1.7523 0.9973 2.6948
C 0.4676 -1.0092 -0.3485
H 3.0792 -2.3314 2.3122
H -1.3852 1.7536 -0.5198
C 0.3922 0.9458 1.0446
C -0.0836 0.2379 -0.0587
H 2.9916 -1.0056 3.2987
N 2.9997 -1.3282 2.3450
C 1.3946 0.4267 1.8477
C -1.8070 0.3110 -1.8704
N -1.1049 0.8383 -0.8235
H -2.6903 2.2659 -2.2480
O -1.5998 -0.7902 -2.3437
H 0.1086 -1.5676 -1.1956
C 1.4710 -1.5236 0.4638
C -2.9089 1.2085 -2.3850
H -3.0592 0.9988 -3.4387
H -0.0265 1.9163 1.2817
H 1.8914 -2.4924 0.2268
C 1.9470 -0.8236 1.5702
H -3.8299 0.9717 -1.8535

CC(=O)Nc1ccc(O)cc1, C8H9NO2

Vibrational wavenumbers, cm⁻¹: 31, 42, 69, 158, 178, 314, 321, 323, 378, 420, 424, 506, 513, 521, 614, 637, 659, 720, 805, 818, 843, 866, 946, 973, 974, 1017, 1032, 1057, 1126, 1189, 1196, 1255, 1265, 1295, 1345, 1361, 1404, 1457, 1480, 1498, 1557, 1571, 1657, 1673, 1757, 3053, 3127, 3168, 3168, 3172, 3212, 3257, 3641, 3847
Zero-point energy: 99.9 kcal/mol
Entropy at 298.15 K (vibrations below 60 cm^-1 counted as 60): 422.4 J/(mol K)
Rotational constants (GHz): 3.634, 0.550, 0.480

20
CC(=O)Nc1ccc(O)cc1
O 2.5764 0.7131 0.6173
C -2.5349 -0.3490 -0.2647
H -3.9193 1.7054 1.6887
C -0.2840 0.9136 0.7972
C -1.2646 -0.7229 -0.6679
H -3.4117 -0.8321 -0.6698
H -1.1531 -1.5114 -1.4019
N 1.1236 -0.5471 -0.6104
C -0.1291 -0.1011 -0.1441
C -2.6863 0.6621 0.6774
H 0.5844 1.3992 1.2071
C -1.5631 1.2869 1.1998
H 3.2567 -1.2242 -1.8847
H 4.3816 -0.2957 -0.8698
C 3.4948 -0.9205 -0.8669
H 1.0895 -1.2776 -1.2988
H 3.7035 -1.8137 -0.2788
C 2.3706 -0.1537 -0.2105
O -3.9590 0.9932 1.0476
H -1.6762 2.0756 1.9332